Bonds broken and formed, calculated (gas phase, 298.15 K, bond dissociation enthalpies in kJ/mol, ±2 kJ/mol):

FC(F)n1cnnn1 + ClCl → Cl + FC(F)(Cl)n1cnnn1
Broken: H-C in FC(F)n1cnnn1 445.5, Cl-Cl in ClCl 242.0
Formed: H-Cl in Cl 431.1, C-Cl in FC(F)(Cl)n1cnnn1 352.8
ΔH = 687.5 - 783.9 = -96.4 kJ/mol

FC(F)n1nccn1 + ClCl → FC(F)n1ncc(Cl)n1 + Cl
Broken: C-H in FC(F)n1nccn1 501.9, Cl-Cl in ClCl 242.0
Formed: C-Cl in FC(F)n1ncc(Cl)n1 419.0, H-Cl in Cl 431.1
ΔH = 743.9 - 850.1 = -106.2 kJ/mol